Computed forces (±0.009 eV/Å), one bond to hydrogen stretched or pressed. Atoms in the order of the SMILES, hydrogens last

molecule	bond	relaxed length (Å)	length (Å)	force on H, away from its neighbour (eV/Å)	energy above the relaxed shape (eV)
C=C/C=C/O[C@H](C=C)c1ccc([N+](=O)[O-])cc1	C4–H22	1.082	0.952	6.662	0.379
COC/N=C/C=C/O	C1–H11	1.093	1.004	3.673	0.148